# Reaction enthalpies from bond strengths (computed, isolated molecules, 298.15 K, bond dissociation enthalpies in kJ/mol, from a machine-learned potential, ±2 kJ/mol)

CC(=O)CC(Cl)CCN + hydrogen fluoride, F -> CC(=O)CC(Cl)CCF + ammonia, N: ΔH 5.3 kJ/mol
  broken: C-N in CC(=O)CC(Cl)CCN 358.3, F-H in hydrogen fluoride, F 570.3
  formed: C-F in CC(=O)CC(Cl)CCF 474.7, N-H in ammonia, N 448.6